# Conformers, computed (gas phase, atoms numbered as in the SMILES, hydrogens last, machine-learned potential, ±0.004 eV)

## C1CC[C@H]2CNC[C@@H]3CCC[C@]23NC1

conformer: shape | relative energy (eV)
- 1: C3 on C4 equatorial; C9 on C8 axial; C11 on C12 equatorial; N13 on C12 axial | 0.000
- 2: differs in other angles | 0.018
- 3: differs in other angles | 0.060
- 4: C3 on C4 equatorial; C9 on C8 axial; C11 on C12 equatorial; N13 on C12 axial | 0.139
- 5: differs in other angles | 0.171

## C1CC[C@H]2CNC[C@@H]3CCC[C@@]23NC1

- 1: differs in other angles | 0.000
- 2: differs in other angles | 0.001
- 3: differs in other angles | 0.041
- 4: differs in other angles | 0.066
- 5: differs in other angles | 0.101

## C1CC[C@H]2CNC[C@H]3NCC[C@H]3[C@@H]2CC1

- 1: differs in other angles | 0.000
- 2: hydrogen bond N9-H···N6 2.28 Å | 0.008
- 3: differs in other angles | 0.086
- 4: differs in other angles | 0.087
- 5: differs in other angles | 0.194

## C1CC[C@H]2CNC[C@H]3NCC[C@@H]3[C@H]2CC1

- 1: differs in other angles | 0.000
- 2: differs in other angles | 0.109
- 3: differs in other angles | 0.122
- 4: differs in other angles | 0.170
- 5: differs in other angles | 0.209

## C1CC[C@H]2CNC[C@@H]3NCC[C@H]3[C@H]2CC1

- 1: differs in other angles | 0.000
- 2: differs in other angles | 0.037
- 3: differs in other angles | 0.117
- 4: differs in other angles | 0.191
- 5: differs in other angles | 0.220

## C1CC[C@H]2CNCC[C@H]2CNC1

- 1: C3 on C4 axial; C10 on C9 equatorial | 0.000
- 2: C3 on C4 equatorial; C10 on C9 axial | 0.012
- 3: C3 on C4 equatorial; C10 on C9 axial | 0.202
- 4: differs in other angles | 0.247
- 5: differs in other angles | 0.267